Reaction enthalpies from bond strengths (computed, isolated molecules, 298.15 K, bond dissociation enthalpies in kJ/mol, machine-learned potential, ±2 kJ/mol)

C=C(C)COOC + hydrogen peroxide, OO -> methanol, CO + C=C(O)COOC; broken C-C in C=C(C)COOC 422.6, O-O in hydrogen peroxide, OO 209.5; formed C-O in methanol, CO 384.1, C-O in C=C(O)COOC 463.1; ΔH 632.1 - 847.2 = -215.1 kJ/mol